## Calculated bonds broken and formed (gas phase, 298.15 K, bond dissociation enthalpies in kJ/mol, ±2 kJ/mol)

CN(C)c1cc2cccc(F)c2[nH]1 + chloromethane, CCl → fluoromethane, CF + CN(C)c1cc2cccc(Cl)c2[nH]1: ΔH 1.8 kJ/mol
  broken: F-C in CN(C)c1cc2cccc(F)c2[nH]1 527.9, C-Cl in chloromethane, CCl 349.7
  formed: F-C in fluoromethane, CF 461.5, C-Cl in CN(C)c1cc2cccc(Cl)c2[nH]1 414.3

NCCC=C[N+](=O)[O-] + hydrogen sulfide, S → NCS + CC=C[N+](=O)[O-]: ΔH 10.5 kJ/mol
  broken: C-C in NCCC=C[N+](=O)[O-] 282.4, S-H in hydrogen sulfide, S 380.5
  formed: C-S in NCS 288.9, C-H in CC=C[N+](=O)[O-] 363.5

NC(=O)N1CCC2CCCC21C(=O)O + hydrogen, [H][H] → NC(=O)N1CCC2CCCC21 + formic acid, O=CO: ΔH 5.6 kJ/mol
  broken: C-C in NC(=O)N1CCC2CCCC21C(=O)O 371.7, H-H in hydrogen, [H][H] 435.4
  formed: C-H in NC(=O)N1CCC2CCCC21 389.9, C-H in formic acid, O=CO 411.6

CSCc1ncsn1 + hydrogen peroxide, OO → CSCO + Oc1ncsn1: ΔH -236.7 kJ/mol
  broken: C-C in CSCc1ncsn1 414.4, O-O in hydrogen peroxide, OO 209.5
  formed: C-O in CSCO 368.4, C-O in Oc1ncsn1 492.2